Conformers (computed, isolated molecules, atoms numbered as in the SMILES, hydrogens last, from a machine-learned potential, ±0.4 kJ/mol)

NCc1ccnc(Cc2ccccc2)n1

conformer: shape | ΔE (kJ/mol)
1: H16-N1-C2-C3 52°; N1-C2-C3-C4 132°; N6-C7-C8-C9 -89°; C7-C8-C9-C10 -93° | 0.0
2: H16-N1-C2-C3 -64°; N1-C2-C3-C4 133°; N6-C7-C8-C9 88°; C7-C8-C9-C10 86° | 0.6
3: H16-N1-C2-C3 166°; N1-C2-C3-C4 -13°; N6-C7-C8-C9 -87°; C7-C8-C9-C10 93° | 0.8
4: H16-N1-C2-C3 48°; N1-C2-C3-C4 151°; N6-C7-C8-C9 97°; C7-C8-C9-C10 90° | 1.1

NCc1nccc(Br)n1

1: H10-N1-C2-C3 -52°; N1-C2-C3-N4 -149° | 0.0
2: H10-N1-C2-C3 -49°; N1-C2-C3-N4 33° | 0.5
3: H10-N1-C2-C3 169°; N1-C2-C3-N4 149° | 2.9
4: H10-N1-C2-C3 166°; N1-C2-C3-N4 -29° | 3.1

15
NCc1nccc(Br)n1 conformer 1, 0.0 kJ/mol
N 0.9519 2.5023 0.5110
C 1.4164 1.1330 0.6192
C 0.4325 0.0630 0.2070
N 0.5122 -1.1153 0.8243
C -0.3513 -2.0525 0.4249
C -1.2906 -1.8356 -0.5693
C -1.2668 -0.5691 -1.1368
Br -2.4893 -0.1504 -2.5139
N -0.4291 0.3774 -0.7719
H 0.5817 2.6581 -0.4178
H 0.1801 2.6536 1.1473
H 2.3044 1.0153 -0.0062
H 1.7257 0.9237 1.6405
H -0.2882 -3.0103 0.9248
H -1.9896 -2.5931 -0.8833

15
NCc1nccc(Br)n1 conformer 2, 0.5 kJ/mol
N 0.2801 -2.6883 -0.5709
C -0.2815 -1.8271 0.4521
C -0.1388 -0.3419 0.2164
N -0.1732 0.0893 -1.0431
C -0.0818 1.4096 -1.2219
C 0.0441 2.3021 -0.1713
C 0.0663 1.7275 1.0926
Br 0.2421 2.8389 2.6080
N -0.0223 0.4320 1.3073
H -0.0401 -2.3798 -1.4796
H 1.2873 -2.5946 -0.5816
H -1.3504 -2.0367 0.5376
H 0.1592 -2.0602 1.4185
H -0.1117 1.7623 -2.2446
H 0.1206 3.3668 -0.3196

15
NCc1nccc(Br)n1 conformer 3, 2.9 kJ/mol
N -0.0360 -2.4768 -0.7836
C 0.0263 -1.1782 -1.4350
C 0.1059 -0.0742 -0.4212
N 0.7803 1.0233 -0.7608
C 0.8053 2.0039 0.1445
C 0.1774 1.9089 1.3755
C -0.4987 0.7191 1.6026
Br -1.4126 0.4706 3.2359
N -0.5489 -0.2670 0.7327
H -0.2716 -3.1932 -1.4553
H -0.7596 -2.4646 -0.0769
H 0.9121 -1.1160 -2.0627
H -0.8393 -0.9535 -2.0734
H 1.3530 2.8966 -0.1275
H 0.2066 2.7012 2.1054

15
NCc1nccc(Br)n1 conformer 4, 3.1 kJ/mol
N 2.0039 1.5935 0.6670
C 1.1644 0.5919 1.3023
C 0.1963 -0.0010 0.3203
N -0.2081 0.7600 -0.6925
C -1.0939 0.2123 -1.5302
C -1.5836 -1.0709 -1.3688
C -1.0939 -1.7556 -0.2632
Br -1.6969 -3.5125 0.0747
N -0.2187 -1.2517 0.5783
H 2.4838 2.1441 1.3643
H 1.4270 2.2164 0.1174
H 1.7758 -0.2175 1.6962
H 0.5613 0.9725 2.1381
H -1.4214 0.8291 -2.3569
H -2.2961 -1.5105 -2.0470

NCc1nccc(C(F)F)n1

1: H12-N1-C2-C3 54°; N1-C2-C3-N4 -12°; C6-C7-C8-F9 -56° | 0.0
2: H12-N1-C2-C3 52°; N1-C2-C3-N4 137°; C6-C7-C8-F9 55° | 0.8
3: H12-N1-C2-C3 -55°; N1-C2-C3-N4 64°; C6-C7-C8-F9 -60° | 1.2
4: H12-N1-C2-C3 167°; N1-C2-C3-N4 -30°; C6-C7-C8-F9 43° | 2.3

18
NCc1nccc(C(F)F)n1 conformer 1, 0.0 kJ/mol
N -2.0507 -1.0786 -2.4272
C -1.7538 -1.1191 -1.0122
C -0.5202 -0.3770 -0.5498
N 0.3462 0.0512 -1.4634
C 1.4300 0.6923 -1.0101
C 1.6563 0.9091 0.3356
C 0.6879 0.4128 1.1999
C 0.8128 0.5854 2.6888
F 1.9948 0.0728 3.1151
F 0.8253 1.9073 2.9976
N -0.3945 -0.2267 0.7784
H -1.2425 -1.3869 -2.9514
H -2.2069 -0.1215 -2.7155
H -1.6401 -2.1591 -0.6998
H -2.6007 -0.7304 -0.4477
H 2.1300 1.0376 -1.7593
H 2.5282 1.4291 0.7005
H -0.0022 0.1018 3.2206

18
NCc1nccc(C(F)F)n1 conformer 2, 0.8 kJ/mol
N -0.6714 2.7606 -1.0778
C -0.7438 1.4709 -1.7433
C -0.5340 0.2690 -0.8549
N -1.3405 -0.7784 -1.0275
C -1.1246 -1.8379 -0.2415
C -0.1202 -1.8664 0.7094
C 0.6612 -0.7228 0.7994
C 1.7875 -0.6258 1.7917
F 2.6391 -1.6693 1.6276
F 1.2963 -0.7151 3.0541
N 0.4685 0.3436 0.0323
H 0.1895 2.8195 -0.5498
H -1.4254 2.8465 -0.4089
H -1.7081 1.3626 -2.2328
H 0.0193 1.4435 -2.5237
H -1.7839 -2.6836 -0.3855
H 0.0526 -2.7226 1.3427
H 2.3378 0.3058 1.6884

18
NCc1nccc(C(F)F)n1 conformer 3, 1.2 kJ/mol
N -2.4655 -0.6071 1.9533
C -1.3833 -1.3681 1.3394
C -0.3187 -0.5062 0.7133
N 0.3790 0.2748 1.5448
C 1.3000 1.0653 0.9954
C 1.5352 1.0952 -0.3708
C 0.7526 0.2488 -1.1384
C 0.9004 0.1915 -2.6341
F 0.6560 1.4159 -3.1675
F 2.1781 -0.1296 -2.9607
N -0.1722 -0.5546 -0.6158
H -2.0770 0.0448 2.6231
H -2.9417 -0.0569 1.2500
H -0.9205 -1.9830 2.1105
H -1.7929 -2.0246 0.5764
H 1.8655 1.6908 1.6736
H 2.2813 1.7364 -0.8141
H 0.2238 -0.5335 -3.0784

18
NCc1nccc(C(F)F)n1 conformer 4, 2.3 kJ/mol
N 2.7846 1.5999 0.2177
C 1.6120 1.4687 -0.6312
C 0.7030 0.3839 -0.1300
N 1.2611 -0.6439 0.5082
C 0.4390 -1.6095 0.9258
C -0.9268 -1.5682 0.7075
C -1.3952 -0.4597 0.0171
C -2.8523 -0.3041 -0.3226
F -3.6209 -0.6622 0.7359
F -3.1724 -1.1422 -1.3424
N -0.6013 0.5197 -0.4013
H 3.4815 2.1742 -0.2342
H 3.1872 0.6861 0.3780
H 1.0480 2.3993 -0.6368
H 1.8390 1.2261 -1.6785
H 0.8974 -2.4376 1.4499
H -1.5914 -2.3447 1.0526
H -3.0924 0.7145 -0.6158